## Reaction energies, calculated (isolated molecules, 298.15 K, machine-learned potential, ±0.6 kcal/mol)

reaction: reaction enthalpy (kcal/mol), ΔG (kcal/mol)
- Cc1sc(C(N)=O)cc1Cl + hydrogen chloride (Cl) → Cc1ccc(C(N)=O)s1 + chlorine (ClCl): 28.4, 28.1
- Cc1cc(Cl)c(Cl)s1 + hydrogen chloride (Cl) → Cc1ccc(Cl)s1 + chlorine (ClCl): 27.1, 26.7